## Computed electron affinities of radicals (isolated molecules, 298.15 K, machine-learned potential, ±0.5 kcal/mol)

radical: anion | electron affinity (kcal/mol)
- Cc1nc([NH])c[nH]1: Cc1nc([NH-])c[nH]1 | 19.0
- CC1CCC([NH])CC1: CC1CCC([NH-])CC1 | 19.8
- C=CCCC[CH]C(N)=O: C=CCCC[CH-]C(N)=O | 34.8
- CC1=NC(N)=C[N]1: Cc1nc(N)c[n-]1 | 41.5
- CC(C[O])c1cccs1: CC(C[O-])c1cccs1 | 52.0
- C=CCCCCC([NH])=O: C=CCCCCC([NH-])=O | 67.5
- [C]#Cc1ccc(Cl)s1: [C-]#Cc1ccc(Cl)s1 | 76.1